## Calculated geometry (isolated molecules, Å, at the energy minimum)

### CCCO/C=C/S(C)(=O)=O, C6H12O3S

Rotational constants (GHz): 3.161, 0.430, 0.425

22
CCCO/C=C/S(C)(=O)=O C6H12O3S
H 1.433 -1.217 0.851
H 1.542 3.141 -1.640
H 0.377 3.136 1.197
S -0.354 -2.987 -0.323
H -0.184 1.297 -1.169
H -1.719 -4.569 0.677
H -0.496 3.604 -0.251
C -1.665 -3.485 0.752
H 2.420 2.661 -0.190
C -0.128 1.529 -0.101
C -0.371 -1.251 -0.235
O 0.874 -3.464 0.245
C 0.648 -0.637 0.386
H -1.101 1.327 0.353
H -1.179 -0.759 -0.752
H -1.428 -3.181 1.767
O 0.847 0.675 0.503
C 0.301 2.959 0.124
H -2.595 -3.038 0.410
C 1.617 3.293 -0.563
H 1.893 4.331 -0.390
O -0.732 -3.364 -1.653

### CN(c1cc[nH]c1)[C@](C)(N)[C@@H]1C[C@@H](O)S1, C10H17N3OS

Rotational constants (GHz): 1.417, 0.283, 0.281

32
CN(c1cc[nH]c1)[C@](C)(N)[C@@H]1C[C@@H](O)S1 C10H17N3OS
C 0.731 1.709 2.296
N 0.059 -0.308 0.923
H -0.822 -1.751 -1.205
N 2.759 1.048 2.892
H 2.063 2.936 3.598
H -3.708 0.369 -2.621
N -0.255 1.512 -0.646
H -0.178 2.278 2.219
H 2.807 -0.844 1.901
C 1.850 2.061 3.010
H 0.481 2.054 -0.213
H 3.656 1.025 3.335
H 1.267 0.113 -2.280
C 2.247 0.051 2.102
C -3.039 -0.434 -2.315
H -1.314 0.819 -2.728
C 0.033 0.103 -0.513
H -0.722 -2.253 0.787
H -1.192 -0.824 -3.425
H 0.200 -1.899 2.240
H 2.157 0.400 -0.778
S -2.754 -0.459 -0.493
H -4.296 -1.900 -2.476
C 0.161 -1.743 1.164
C -1.072 -0.693 -1.200
H 1.050 -2.211 0.721
C 1.352 -0.176 -1.233
H 1.612 -1.233 -1.185
O -3.444 -1.668 -2.852
C -1.550 -0.232 -2.585
H -1.116 1.717 -0.152
C 0.978 0.432 1.712

### c1cc2ccc(C[C@H]3CCCN3)cc2nn1, C13H15N3

Rotational constants (GHz): 1.403, 0.256, 0.238

31
c1cc2ccc(C[C@H]3CCCN3)cc2nn1 C13H15N3
C -1.477 0.046 0.863
H 2.891 0.362 2.455
C 0.876 0.220 1.762
C 2.502 1.726 0.822
H -0.301 -0.780 -1.511
N 2.974 3.686 -1.090
C 2.148 0.721 1.755
H 0.605 -0.548 2.477
H -0.771 -3.118 -1.721
H -2.207 0.707 0.395
C -2.855 -2.782 -1.222
H -1.791 -0.135 1.893
H -0.508 2.041 -0.762
H -3.634 -1.256 0.127
C 3.954 3.268 -0.246
N -1.248 -1.080 -1.320
C -2.834 -1.995 0.108
C -1.553 -2.374 -1.925
H -0.725 -1.942 0.549
H 4.905 3.759 -0.393
H -1.662 -2.280 -3.003
N 1.784 3.164 -1.011
H -2.947 -2.634 0.982
C -0.117 0.683 0.852
C -1.484 -1.276 0.106
H -3.717 -2.497 -1.820
H -2.901 -3.858 -1.066
C 0.214 1.661 -0.051
C 3.774 2.308 0.714
H 4.583 2.005 1.365
C 1.525 2.198 -0.082

### C=C(C)C[C@H](C#N)CO, C7H11NO

Rotational constants (GHz): 2.514, 1.054, 0.862

20
C=C(C)C[C@H](C#N)CO C7H11NO
H -2.623 0.680 1.218
C -0.017 -1.048 -0.608
N 0.571 -3.602 -0.554
C 1.065 -0.353 -1.445
C 0.336 1.912 1.182
H 0.895 -0.604 1.280
H 2.605 -1.442 -0.982
H -2.213 0.901 -0.473
H -2.183 2.284 0.618
C -0.525 0.942 0.867
C -1.962 1.223 0.540
H 1.021 -0.716 -2.474
O 2.353 -0.519 -0.894
H 0.025 2.947 1.216
H 0.868 0.717 -1.443
H -0.978 -0.917 -1.111
C 0.272 -2.485 -0.577
C -0.089 -0.497 0.828
H 1.368 1.689 1.414
H -0.788 -1.111 1.399

### CC(=O)N[C@]1(C)CN(C=O)[C@H]2S[C@H]21, C8H12N2O2S

Rotational constants (GHz): 1.021, 0.527, 0.422

25
CC(=O)N[C@]1(C)CN(C=O)[C@H]2S[C@H]21 C8H12N2O2S
C 1.854 0.608 -1.079
C -0.107 -0.702 -0.262
N -1.501 0.254 1.376
H 1.565 2.721 -1.524
C 0.498 -0.928 1.126
H -2.177 -1.251 0.075
O -3.559 1.213 1.341
H 1.572 -0.869 1.215
H 1.049 -2.073 -1.449
C -0.405 -0.287 2.098
H -0.538 -1.673 -2.131
H -2.007 0.347 -0.660
C 2.286 1.921 -1.682
H 3.243 2.200 -1.252
H -0.422 -2.767 -0.741
S -0.332 -2.124 2.213
H -0.056 1.307 -0.963
O 2.641 -0.298 -0.863
H -0.068 0.264 2.962
C 0.006 -1.883 -1.209
H -2.369 1.176 2.991
C -2.549 0.912 1.938
C -1.568 -0.348 0.052
N 0.522 0.499 -0.817
H 2.424 1.781 -2.753

### CC(=O)N[C@]1(C)CN(C=O)[C@@H]2S[C@@H]21, C8H12N2O2S

Rotational constants (GHz): 1.245, 0.470, 0.408

25
CC(=O)N[C@]1(C)CN(C=O)[C@@H]2S[C@@H]21 C8H12N2O2S
H -0.618 1.034 -3.235
C -0.964 1.076 -0.993
N 0.672 -0.185 -2.068
H 2.087 -1.502 -2.749
N -0.339 0.528 1.302
C 0.422 0.543 3.608
H 1.660 0.087 -0.224
C -0.213 0.900 -2.245
H 0.429 1.624 3.489
O 1.396 -0.282 -4.223
H -1.232 -1.931 0.613
C 1.439 -0.678 -3.078
H -0.364 1.529 1.391
C -0.502 -0.013 -0.034
O 0.582 -1.353 2.154
C -1.537 -1.134 -0.059
S 0.186 2.450 -1.319
H 1.013 -1.547 -0.490
H 1.347 0.216 4.073
H -1.623 -1.532 -1.070
C 0.252 -0.188 2.300
H -2.510 -0.755 0.252
C 0.837 -0.487 -0.651
H -2.016 1.329 -1.006
H -0.404 0.271 4.264